## Proton affinities of NC(=O)C1CCCC1F, computed (isolated molecules, 298.15 K, from a machine-learned potential, ±0.5 kcal/mol)

{"ion_formed": "NC(=[OH+])C1CCCC1F", "atom": "O", "proton_affinity_kcal_per_mol": 214.1}